Calculated positions (Å) and forces (eV/Å, ±0.009), a distorted molecule. Atoms in the order of the SMILES, hydrogens last

**Fc1ccc(-c2ccncc2)s1**

Energy above the relaxed shape: 1.592 eV

18
positions, forces
F -0.570 -2.047 -4.006 0.026 -1.112 -2.148
C -0.765 -1.534 -2.852 8.698 0.349 -1.846
C -1.799 -1.351 -2.216 -8.026 0.710 4.514
C -1.587 -0.711 -0.937 -0.304 0.129 0.537
C -0.286 -0.380 -0.717 0.176 -0.766 -0.993
C 0.365 0.246 0.382 1.484 0.724 1.419
C -0.354 0.630 1.565 -4.040 -2.340 -4.527
C 0.177 1.250 2.548 3.567 2.001 3.276
N 1.560 1.513 2.634 -2.951 0.659 2.194
C 2.255 1.156 1.649 -1.038 -2.223 -4.502
C 1.738 0.502 0.390 -2.193 1.498 4.434
S 0.753 -0.927 -2.015 -1.844 -0.392 -0.868
H -2.790 -1.715 -2.535 0.634 0.365 0.115
H -2.363 -0.559 -0.176 0.311 0.009 -0.636
H -1.482 0.469 1.572 1.657 0.114 0.004
H -0.435 1.538 3.369 -0.010 0.366 0.675
H 3.270 1.303 1.688 2.322 0.434 0.152
H 2.386 0.216 -0.346 1.534 -0.526 -1.802

Bond to hydrogen, length, relaxed length, force on H away from its neighbour:
C3–H13 1.103 1.078 -0.723
C4–H14 1.097 1.079 -0.660
C7–H15 1.139 1.080 -1.656
C8–H16 1.064 1.084 0.626
C10–H17 1.026 1.083 2.364
C11–H18 1.021 1.082 2.419